One bond to hydrogen stretched or pressed: calculated positions (Å) and forces (eV/Å, ±0.009); atoms in the order of the SMILES, hydrogens last

molecule	bond	relaxed length (Å)	length (Å)	force on H, away from its neighbour (eV/Å)	energy above the relaxed shape (eV)
C=C[C@@H](S/C=C\c1ccc(N)cc1)c1ccco1	C5–H23	1.082	0.953	6.592	0.375
C#CC/C=C/CCc1ccccc1	C6–H19	1.092	1.005	3.625	0.144
C[S@@](=O)C[C@H](Br)B(O)O	C5–H15	1.091	1.418	-4.323	0.964
C=C/C=C(\C)C(=O)Cl	C5–H15	1.085	0.998	3.836	0.153
N#C/C=C/[C@@H]1C[C@@H]1C1CC1	C6–H14	1.079	0.949	6.734	0.385
CC(C)CC[C@@H](Cl)C1CC1	C3–H17	1.091	1.417	-4.448	0.986
N[C@@H](C(=O)NCS)c1cccs1	C6–H17	1.084	1.302	-4.029	0.536

## C=C[C@@H](S/C=C\c1ccc(N)cc1)c1ccco1

atom x y z Fx Fy Fz
C1 -3.007 0.557 -2.789 -0.013 0.014 0.001
C2 -2.472 -0.374 -2.002 0.003 0.002 0.000
C3 -1.091 -0.915 -2.197 0.022 0.011 0.036
S4 -0.010 -0.476 -0.775 0.025 -0.054 0.063
C5 -0.024 1.263 -0.949 2.668 -2.011 5.464
C6 0.441 2.176 -0.079 0.044 -0.086 0.123
C7 1.060 1.990 1.230 0.007 0.010 -0.028
C8 1.104 3.080 2.107 -0.010 0.022 -0.016
C9 1.655 2.979 3.372 0.017 0.005 0.041
C10 2.198 1.769 3.810 -0.011 0.011 -0.005
N11 2.809 1.673 5.062 -0.005 0.034 -0.016
C12 2.184 0.680 2.938 0.023 -0.010 0.027
C13 1.626 0.788 1.673 -0.014 0.020 -0.017
C14 -1.064 -2.393 -2.334 -0.003 0.002 0.010
C15 -0.492 -3.224 -3.241 0.001 -0.016 0.002
C16 -0.818 -4.556 -2.826 0.010 0.007 -0.019
C17 -1.559 -4.425 -1.700 -0.001 -0.015 0.006
O18 -1.721 -3.113 -1.382 0.003 0.000 -0.005
H19 -2.462 0.963 -3.632 0.000 -0.002 0.005
H20 -4.005 0.932 -2.614 0.010 -0.002 -0.005
H21 -3.022 -0.774 -1.158 0.006 0.003 -0.010
H22 -0.639 -0.491 -3.093 -0.005 0.006 -0.029
H23 -0.420 1.569 -1.760 -2.753 2.081 -5.617
H24 0.311 3.209 -0.381 -0.008 0.012 -0.014
H25 0.688 4.027 1.786 0.005 -0.005 0.010
H26 1.672 3.841 4.027 0.000 -0.011 -0.005
H27 2.838 0.740 5.437 0.000 -0.032 0.010
H28 2.462 2.328 5.742 0.002 -0.002 -0.004
H29 2.626 -0.258 3.250 -0.008 0.001 -0.005
H30 1.661 -0.072 1.021 -0.002 -0.014 -0.006
H31 0.091 -2.925 -4.094 -0.007 -0.001 0.002
H32 -0.539 -5.479 -3.302 -0.005 0.005 0.008
H33 -2.025 -5.130 -1.037 0.001 0.011 -0.004

## C#CC/C=C/CCc1ccccc1

atom x y z Fx Fy Fz
C1 -0.169 -0.532 -4.369 0.005 -0.004 0.005
C2 0.294 -1.127 -3.429 -0.004 0.008 -0.015
C3 0.852 -1.842 -2.285 0.014 -0.028 0.026
C4 0.036 -1.737 -1.024 0.005 0.011 0.007
C5 -1.111 -1.075 -0.898 -0.050 0.061 -0.079
C6 -1.862 -0.933 0.387 -1.379 2.026 -2.378
C7 -1.839 0.516 0.908 -0.041 0.044 -0.055
C8 -0.459 0.950 1.312 0.012 -0.015 0.021
C9 0.386 1.603 0.416 0.007 0.020 -0.025
C10 1.681 1.954 0.783 -0.025 -0.009 -0.016
C11 2.152 1.651 2.055 0.017 0.000 0.029
C12 1.320 0.999 2.959 -0.054 -0.002 -0.049
C13 0.025 0.652 2.587 0.038 0.012 0.024
H14 -0.569 -0.013 -5.204 -0.004 0.002 -0.004
H15 1.858 -1.461 -2.088 -0.010 0.000 -0.002
H16 0.979 -2.894 -2.551 -0.005 0.013 0.001
H17 0.460 -2.238 -0.160 0.008 -0.008 0.004
H18 -1.518 -0.562 -1.764 0.015 -0.006 -0.006
H19 -1.469 -1.541 1.084 1.432 -2.180 2.518
H20 -2.903 -1.233 0.241 0.001 0.058 -0.048
H21 -2.512 0.595 1.763 -0.002 -0.001 0.003
H22 -2.224 1.181 0.132 0.000 0.011 0.011
H23 0.027 1.836 -0.578 0.003 -0.004 0.010
H24 2.320 2.463 0.076 0.003 0.000 -0.002
H25 3.158 1.925 2.343 0.003 0.001 -0.001
H26 1.675 0.766 3.953 0.013 -0.007 0.023
H27 -0.621 0.150 3.296 0.003 -0.001 -0.006

## C[S@@](=O)C[C@H](Br)B(O)O

atom x y z Fx Fy Fz
C1 -2.368 1.400 0.551 0.019 0.043 -0.028
S2 -1.638 0.044 -0.361 0.058 -0.027 -0.059
O3 -1.143 0.625 -1.644 -0.040 -0.002 0.051
C4 -0.206 -0.179 0.724 -0.180 -0.308 -0.088
C5 0.780 -1.172 0.108 -1.802 -2.671 -1.736
Br6 1.610 -2.196 1.567 -0.076 0.028 -0.093
B7 1.903 -0.505 -0.838 -0.110 -0.192 -0.224
O8 1.551 0.399 -1.768 0.009 0.021 0.055
O9 3.217 -0.823 -0.734 -0.044 0.025 0.034
H10 -1.657 2.223 0.583 -0.016 0.000 0.002
H11 -2.632 1.062 1.551 -0.008 -0.009 0.018
H12 -3.262 1.696 0.008 0.002 0.003 0.007
H13 0.249 0.797 0.899 0.067 -0.015 -0.040
H14 -0.622 -0.557 1.659 0.010 0.008 -0.014
H15 0.070 -2.167 -0.611 2.098 3.141 2.108
H16 0.593 0.565 -1.837 0.003 -0.024 0.000
H17 3.390 -1.443 -0.022 0.010 -0.021 0.007

## C=C/C=C(\C)C(=O)Cl

atom x y z Fx Fy Fz
C1 1.948 -1.855 0.824 -0.021 0.016 0.001
C2 1.032 -0.877 0.848 -0.013 0.015 -0.002
C3 0.342 -0.451 -0.353 0.005 -0.011 -0.016
C4 -0.592 0.517 -0.432 -0.047 0.031 -0.055
C5 -1.099 1.344 0.712 -1.572 0.938 -3.110
C6 -1.230 0.865 -1.719 0.012 -0.012 -0.001
O7 -2.063 1.704 -1.851 0.004 -0.005 -0.010
Cl8 -0.694 -0.053 -3.162 -0.008 0.007 -0.001
H9 2.200 -2.358 -0.100 0.004 -0.004 -0.003
H10 2.458 -2.169 1.721 0.011 -0.007 0.007
H11 0.800 -0.392 1.787 -0.007 0.008 0.004
H12 0.614 -0.971 -1.262 0.001 0.005 0.015
H13 -0.917 2.401 0.524 -0.036 -0.001 -0.058
H14 -2.176 1.224 0.816 -0.034 0.018 -0.062
H15 -0.662 1.091 1.573 1.700 -0.998 3.291

## N#C/C=C/[C@@H]1C[C@@H]1C1CC1

atom x y z Fx Fy Fz
N1 -0.637 -4.329 -1.705 -0.003 -0.003 0.003
C2 -0.075 -3.416 -1.265 0.006 0.009 0.000
C3 0.624 -2.302 -0.706 0.001 0.012 -0.004
C4 0.672 -1.118 -1.331 -0.010 -0.022 -0.001
C5 1.335 0.091 -0.818 -0.035 0.008 0.003
C6 1.798 0.224 0.607 -5.667 -3.155 -1.015
C7 0.611 1.017 0.148 -0.030 -0.012 -0.027
C8 -0.749 0.688 0.652 -0.004 -0.038 -0.010
C9 -1.455 1.680 1.531 -0.020 -0.001 0.009
C10 -1.932 1.447 0.122 0.016 0.013 0.000
H11 1.115 -2.467 0.243 -0.005 0.006 -0.012
H12 0.176 -1.025 -2.291 0.000 -0.006 0.007
H13 1.932 0.606 -1.560 0.000 -0.004 0.011
H14 2.620 0.671 0.763 5.825 3.204 1.071
H15 1.594 -0.595 1.282 -0.080 -0.019 -0.037
H16 0.775 2.073 -0.030 0.008 -0.017 0.006
H17 -0.916 -0.357 0.878 0.003 0.027 -0.004
H18 -2.061 1.304 2.340 -0.001 -0.003 0.001
H19 -0.944 2.609 1.739 0.008 0.006 -0.001
H20 -1.736 2.222 -0.605 0.001 0.000 0.001
H21 -2.858 0.914 -0.019 -0.015 -0.006 -0.002

## CC(C)CC[C@@H](Cl)C1CC1

atom x y z Fx Fy Fz
C1 -1.266 -1.367 1.382 -0.016 -0.014 -0.033
C2 -0.511 -0.132 1.859 -0.422 -0.004 0.072
C3 -0.593 -0.015 3.376 -3.352 0.191 0.986
C4 0.953 -0.148 1.424 0.083 0.023 0.127
C5 1.188 -0.251 -0.079 -0.019 -0.011 -0.036
C6 0.481 0.796 -0.922 0.006 0.003 0.008
Cl7 0.992 2.452 -0.404 0.003 0.003 0.008
C8 0.746 0.631 -2.384 0.026 -0.026 -0.022
C9 -0.159 -0.291 -3.156 -0.007 -0.007 0.025
C10 -0.225 1.195 -3.372 -0.013 0.019 -0.008
H11 -2.290 -1.362 1.755 0.025 0.014 0.005
H12 -1.311 -1.431 0.295 0.025 0.000 -0.002
H13 -0.781 -2.275 1.749 -0.002 0.006 0.001
H14 -0.989 0.755 1.432 0.020 -0.010 0.005
H15 -0.075 0.876 3.731 -0.287 0.039 0.090
H16 -0.132 -0.884 3.851 -0.291 -0.012 0.097
H17 -1.939 0.054 3.813 4.238 -0.220 -1.332
H18 1.449 -0.996 1.906 0.011 -0.004 -0.001
H19 1.440 0.754 1.799 0.001 -0.008 -0.016
H20 0.850 -1.223 -0.449 0.005 0.006 0.005
H21 2.259 -0.192 -0.286 -0.016 0.003 0.019
H22 -0.593 0.774 -0.745 -0.011 0.002 0.000
H23 1.793 0.637 -2.658 -0.019 0.007 0.006
H24 0.282 -0.903 -3.928 0.004 -0.003 -0.005
H25 -0.971 -0.757 -2.616 0.001 0.008 -0.007
H26 -1.078 1.725 -2.974 0.007 -0.008 -0.006
H27 0.166 1.591 -4.297 0.001 0.001 0.009

## N[C@@H](C(=O)NCS)c1cccs1

atom x y z Fx Fy Fz
N1 -1.498 -0.936 1.492 0.037 -0.001 -0.028
C2 -1.218 -0.601 0.098 -0.003 0.012 0.017
C3 -1.032 0.909 -0.075 0.004 0.002 -0.030
O4 -1.135 1.437 -1.168 -0.007 -0.042 -0.012
N5 -0.718 1.586 1.056 -0.030 0.238 -0.195
C6 -0.269 2.947 0.963 -2.121 1.751 -2.200
S7 1.438 3.137 0.361 -0.157 0.011 -0.018
C8 0.042 -1.279 -0.348 -0.001 0.004 0.013
C9 0.354 -1.715 -1.604 0.019 -0.014 -0.003
C10 1.676 -2.232 -1.695 -0.020 0.018 0.040
C11 2.338 -2.171 -0.502 -0.024 0.017 -0.004
S12 1.368 -1.488 0.732 0.009 -0.013 -0.013
H13 -2.427 -0.631 1.752 -0.025 0.010 0.006
H14 -1.458 -1.939 1.618 -0.002 -0.005 0.011
H15 -2.009 -0.877 -0.604 -0.007 -0.004 -0.008
H16 -0.493 1.026 1.863 -0.008 0.018 0.041
H17 -1.066 3.596 0.164 2.394 -2.042 2.518
H18 -0.295 3.404 1.949 -0.091 0.070 -0.097
H19 1.162 2.720 -0.881 0.016 -0.010 -0.009
H20 -0.336 -1.652 -2.432 -0.009 0.001 -0.010
H21 2.109 -2.632 -2.597 0.013 -0.011 -0.021
H22 3.337 -2.502 -0.279 0.013 -0.009 0.003